Conformers (calculated, isolated molecules, atoms numbered as in the SMILES, hydrogens last, from a machine-learned potential, ±0.1 kcal/mol)

C#CC[C@@H]1COO1

conformer  shape             ΔE (kcal/mol)
1          C2-C3-C4-C5 -73°  0.00
2          C2-C3-C4-C5 40°   1.00
3          C2-C3-C4-C5 171°  1.22

C1CC1[C@@H]1COO1

conformer  shape              ΔE (kcal/mol)
1          C2-C3-C4-C5 -172°  0.00
2          C2-C3-C4-C5 61°    0.50
3          C2-C3-C4-C5 -34°   1.45

C=C(C)[C@@H]1COO1

conformer  shape              ΔE (kcal/mol)
1          C1-C2-C4-C5 -132°  0.00
2          C1-C2-C4-C5 98°    0.40

C=CC[C@@H]1COO1

conformer  shape                                ΔE (kcal/mol)
1          C1-C2-C3-C4 113°; C2-C3-C4-C5 -76°   0.00
2          C1-C2-C3-C4 -121°; C2-C3-C4-C5 44°   0.26
3          C1-C2-C3-C4 121°; C2-C3-C4-C5 164°   0.43
4          C1-C2-C3-C4 -113°; C2-C3-C4-C5 -72°  0.44
5          C1-C2-C3-C4 -114°; C2-C3-C4-C5 169°  0.67